Computed electron affinities of radicals (isolated molecules, 298.15 K, from a machine-learned potential, ±0.5 kcal/mol)

radical: anion; electron affinity (kcal/mol)
O=C([CH]C1CC1)NCCc1ccccc1: O=C([CH-]C1CC1)NCCc1ccccc1; 34.2
O=C([CH]C1CC1)NCCl: O=C([CH-]C1CC1)NCCl; 41.9
O=C([CH]C1CO1)NCB(O)O: O=C([CH-]C1CO1)NCB(O)O; 50.9
O=C(CC1CC1)[N]CCc1ccccc1: O=C(CC1CC1)[N-]CCc1ccccc1; 66.3
O=C(CC1CO1)[N]CB(O)O: O=C(CC1CO1)[N-]CB(O)O; 74.0
O=C(CC1CC1)[N]CCl: O=C(CC1CC1)[N-]CCl; 76.5
[O]B(O)CNC(=O)CC1CO1: O=C(CC1CO1)NCB([O-])O; 82.8